# Isomers (computed, isolated molecules, 298.15 K)

## C3H6ClN (±0.15 kcal/mol)

isomer: relative enthalpy (kcal/mol)
- C/C(N)=C\Cl: 3.6
- C/C(N)=C/Cl: 0.0

## C4H10O4S (±0.4 kcal/mol)

- CS(=O)(=O)C(CO)CO: 12.7
- CO[C@@H](C)OS(C)(=O)=O: 10.2
- C[C@@H](O)COS(C)(=O)=O: 5.1
- C[C@@H](CO)OS(C)(=O)=O: 5.0
- CCCCOS(=O)(=O)O: 0.0

## C16H15NOS (±0.8 kcal/mol)

- CCc1ccccc1Oc1ccc(N)c2sccc12: 15.4
- Nc1cc2c(cc1CC(=O)c1ccccc1)SCC2: 7.9
- O=C(N[C@@H]1CSc2ccccc2C1)c1ccccc1: 0.0

## C10H13NO2 (±0.6 kcal/mol)

- CO[C@@]12OCC[C@@H]1[C@@H]2C#C[C@H]1CN1: 119.7
- O=[N+]([O-])CCCCc1ccccc1: 70.5
- C=C[C@@H](N/C=C\C#CC)OC(C)=O: 64.4
- C=C/C=C(/C(=O)C(N)=O)C1CCC1: 45.9
- C=C[C@@H](C#N)C[C@@H](C=C)OC(C)=O: 38.8
- CC(=O)c1cc(O)cc(N(C)C)c1: 20.6
- CC(=O)C[C@@H](O)Cc1ccncc1: 14.8
- COCc1cccc(CC(N)=O)c1: 11.7
- COC(=O)Cc1cccc(CN)c1: 11.0
- COC(=O)c1cccnc1C(C)C: 9.2
- CC(=O)N[C@@H](CO)c1ccccc1: 4.0
- CCCC(=O)Nc1cccc(O)c1: 0.0

## C10H17FO5S2 (±0.3 kcal/mol)

- CS(=O)(=O)[C@@H]1C[C@@]2(O)C[C@@H](CCO)S[C@@H]2O[C@H]1F: 5.2
- CS(=O)(=O)[C@@H]1C[C@@]2(O)C[C@H](CCO)S[C@H]2O[C@@H]1F: 0.3
- CS(=O)(=O)[C@@H]1C[C@@]2(O)C[C@@H](CCO)S[C@H]2O[C@H]1F: 0.0
- CS(=O)(=O)[C@@H]1C[C@@]2(O)C[C@@H](CCO)S[C@H]2O[C@@H]1F: 0.0

## C9H9F3O2 (±0.6 kcal/mol)

- C=C/C=C(/C(=O)OC(F)(F)F)C1CC1: 33.5
- C=C/C=C(\CC(C)=O)C(=O)C(F)(F)F: 27.5
- OC[C@@H](OC(F)(F)F)c1ccccc1: 0.0

## C15H12F2N4 (±0.3 kcal/mol)

- FC(F)c1cncnc1C[C@@H]1C[C@H]1C#Cc1ccnnc1: 1.4
- FC(F)c1cncnc1C[C@@H]1C[C@@H]1C#Cc1ccnnc1: 0.0

## C19H23N5 (±0.3 kcal/mol)

- C[C@@H]1CCC[C@@H]1N(C)c1ccc(Cc2cccnn2)c2c[nH]nc12: 3.2
- C[C@@H]1CCC[C@H]1N(C)c1ccc(Cc2cccnn2)c2c[nH]nc12: 0.0